## Geometry of CS(=O)(=O)[C@@H]1N[C@@H]1Oc1ccccc1, C9H11NO3S, calculated (gas phase, Å, at the energy minimum)

Rotational constants (GHz): 1.683, 0.329, 0.302

25
CS(=O)(=O)[C@@H]1N[C@@H]1Oc1ccccc1 C9H11NO3S
C 0.7184 1.0798 -0.7110
C 0.5848 0.5829 1.9908
C -0.9466 -0.5158 -3.1777
O 1.4316 -0.6254 -4.2003
H 0.6415 2.1110 -0.3870
H -2.6080 -1.1527 3.3159
C 0.3980 0.3979 3.3600
H -1.2492 -1.3864 -3.7556
H -1.4414 -0.4902 -2.2127
O -0.3072 0.2707 -0.2539
C 1.2776 0.7750 -2.0427
S 0.7874 -0.6933 -2.9235
H -2.2899 -0.8246 0.8775
N 2.0704 0.5721 -0.8195
C -1.5471 -0.4876 1.5859
H -1.1217 0.3925 -3.7482
H 2.0661 -0.4293 -0.6188
C -0.3979 0.1390 1.1150
H -0.8780 -0.3631 4.9069
H 1.6072 1.5565 -2.7128
H 1.1613 0.7397 4.0442
C -0.7439 -0.2222 3.8446
O 1.0138 -1.8088 -2.0517
C -1.7152 -0.6663 2.9499
H 1.4879 1.0488 1.6246